Bond lengths and angles (computed, gas phase, atoms numbered as in the SMILES, hydrogens last)

C=CCOC(=S)CC=O

{"bond": "C1=C2", "length_angstrom": 1.331}
{"bond": "C2-C3", "length_angstrom": 1.488}
{"bond": "C3-O4", "length_angstrom": 1.443}
{"bond": "O4-C5", "length_angstrom": 1.327}
{"bond": "C5=S6", "length_angstrom": 1.631}
{"bond": "C5-C7", "length_angstrom": 1.502}
{"bond": "C7-C8", "length_angstrom": 1.519}
{"bond": "C8=O9", "length_angstrom": 1.203}
{"bond": "C1-H10", "length_angstrom": 1.082}
{"bond": "C1-H11", "length_angstrom": 1.080}
{"bond": "C2-H12", "length_angstrom": 1.083}
{"bond": "C3-H13", "length_angstrom": 1.091}
{"bond": "C3-H14", "length_angstrom": 1.089}
{"bond": "C7-H15", "length_angstrom": 1.091}
{"bond": "C7-H16", "length_angstrom": 1.087}
{"bond": "C8-H17", "length_angstrom": 1.102}

{"angle": "C1-C2-C3", "value_degrees": 122.7}
{"angle": "C2-C3-O4", "value_degrees": 107.3}
{"angle": "C3-O4-C5", "value_degrees": 117.7}
{"angle": "O4-C5-S6", "value_degrees": 126.1}
{"angle": "O4-C5-C7", "value_degrees": 110.5}
{"angle": "S6-C5-C7", "value_degrees": 123.4}
{"angle": "C5-C7-C8", "value_degrees": 110.8}
{"angle": "C7-C8-O9", "value_degrees": 123.0}

COC(=O)[C@H]1CCC[C@@H](S(N)(=O)=O)[C@@H](CC(N)=O)C1

{"bond": "C1-O2", "length_angstrom": 1.432}
{"bond": "O2-C3", "length_angstrom": 1.346}
{"bond": "C3=O4", "length_angstrom": 1.204}
{"bond": "C3-C5", "length_angstrom": 1.512}
{"bond": "C5-C6", "length_angstrom": 1.530}
{"bond": "C6-C7", "length_angstrom": 1.525}
{"bond": "C7-C8", "length_angstrom": 1.528}
{"bond": "C8-C9", "length_angstrom": 1.532}
{"bond": "C9-S10", "length_angstrom": 1.784}
{"bond": "S10-N11", "length_angstrom": 1.646}
{"bond": "S10=O12", "length_angstrom": 1.429}
{"bond": "S10=O13", "length_angstrom": 1.436}
{"bond": "C9-C14", "length_angstrom": 1.538}
{"bond": "C14-C15", "length_angstrom": 1.542}
{"bond": "C15-C16", "length_angstrom": 1.520}
{"bond": "C16-N17", "length_angstrom": 1.355}
{"bond": "C16=O18", "length_angstrom": 1.221}
{"bond": "C14-C19", "length_angstrom": 1.537}
{"bond": "C19-C5", "length_angstrom": 1.542}
{"bond": "C1-H20", "length_angstrom": 1.087}
{"bond": "C1-H21", "length_angstrom": 1.087}
{"bond": "C1-H22", "length_angstrom": 1.084}
{"bond": "C5-H23", "length_angstrom": 1.094}
{"bond": "C6-H24", "length_angstrom": 1.091}
{"bond": "C6-H25", "length_angstrom": 1.091}
{"bond": "C7-H26", "length_angstrom": 1.094}
{"bond": "C7-H27", "length_angstrom": 1.091}
{"bond": "C8-H28", "length_angstrom": 1.090}
{"bond": "C8-H29", "length_angstrom": 1.090}
{"bond": "C9-H30", "length_angstrom": 1.093}
{"bond": "N11-H31", "length_angstrom": 1.010}
{"bond": "N11-H32", "length_angstrom": 1.010}
{"bond": "C14-H33", "length_angstrom": 1.092}
{"bond": "C15-H34", "length_angstrom": 1.090}
{"bond": "C15-H35", "length_angstrom": 1.089}
{"bond": "N17-H36", "length_angstrom": 1.007}
{"bond": "N17-H37", "length_angstrom": 1.005}
{"bond": "C19-H38", "length_angstrom": 1.091}
{"bond": "C19-H39", "length_angstrom": 1.090}

{"angle": "C1-O2-C3", "value_degrees": 114.4}
{"angle": "O2-C3-O4", "value_degrees": 123.2}
{"angle": "O2-C3-C5", "value_degrees": 111.1}
{"angle": "O4-C3-C5", "value_degrees": 125.7}
{"angle": "C3-C5-C6", "value_degrees": 109.2}
{"angle": "C3-C5-C19", "value_degrees": 107.5}
{"angle": "C6-C5-C19", "value_degrees": 112.4}
{"angle": "C5-C6-C7", "value_degrees": 115.8}
{"angle": "C6-C7-C8", "value_degrees": 115.5}
{"angle": "C7-C8-C9", "value_degrees": 110.4}
{"angle": "C8-C9-S10", "value_degrees": 112.7}
{"angle": "C8-C9-C14", "value_degrees": 116.5}
{"angle": "S10-C9-C14", "value_degrees": 111.2}
{"angle": "C9-S10-N11", "value_degrees": 102.1}

C#COC(=O)[C@H]1S[C@@H](B(O)O)c2[nH]c(C#N)nc2[C@]1(N)NC(C)=O

{"bond": "C1#C2", "length_angstrom": 1.199}
{"bond": "C2-O3", "length_angstrom": 1.318}
{"bond": "O3-C4", "length_angstrom": 1.387}
{"bond": "C4=O5", "length_angstrom": 1.189}
{"bond": "C4-C6", "length_angstrom": 1.506}
{"bond": "C6-S7", "length_angstrom": 1.813}
{"bond": "S7-C8", "length_angstrom": 1.818}
{"bond": "C8-B9", "length_angstrom": 1.587}
{"bond": "B9-O10", "length_angstrom": 1.354}
{"bond": "B9-O11", "length_angstrom": 1.363}
{"bond": "C8-C12", "length_angstrom": 1.485}
{"bond": "C12:N13", "length_angstrom": 1.365}
{"bond": "N13:C14", "length_angstrom": 1.362}
{"bond": "C14-C15", "length_angstrom": 1.423}
{"bond": "C15#N16", "length_angstrom": 1.158}
{"bond": "C14:N17", "length_angstrom": 1.318}
{"bond": "N17:C18", "length_angstrom": 1.365}
{"bond": "C18-C19", "length_angstrom": 1.504}
{"bond": "C19-N20", "length_angstrom": 1.455}
{"bond": "C19-N21", "length_angstrom": 1.451}
{"bond": "N21-C22", "length_angstrom": 1.359}
{"bond": "C22-C23", "length_angstrom": 1.506}
{"bond": "C22=O24", "length_angstrom": 1.222}
{"bond": "C19-C6", "length_angstrom": 1.560}
{"bond": "C18:C12", "length_angstrom": 1.369}
{"bond": "C1-H25", "length_angstrom": 1.060}
{"bond": "C6-H26", "length_angstrom": 1.090}
{"bond": "C8-H27", "length_angstrom": 1.099}
{"bond": "O10-H28", "length_angstrom": 0.960}
{"bond": "O11-H29", "length_angstrom": 0.961}
{"bond": "N13-H30", "length_angstrom": 1.008}
{"bond": "N20-H31", "length_angstrom": 1.015}
{"bond": "N20-H32", "length_angstrom": 1.015}
{"bond": "N21-H33", "length_angstrom": 1.006}
{"bond": "C23-H34", "length_angstrom": 1.090}
{"bond": "C23-H35", "length_angstrom": 1.085}
{"bond": "C23-H36", "length_angstrom": 1.088}

{"angle": "C1-C2-O3", "value_degrees": 176.1}
{"angle": "C2-O3-C4", "value_degrees": 116.0}
{"angle": "O3-C4-O5", "value_degrees": 123.3}
{"angle": "O3-C4-C6", "value_degrees": 109.6}
{"angle": "O5-C4-C6", "value_degrees": 127.1}
{"angle": "C4-C6-S7", "value_degrees": 106.8}
{"angle": "C4-C6-C19", "value_degrees": 110.4}
{"angle": "S7-C6-C19", "value_degrees": 113.6}
{"angle": "C6-S7-C8", "value_degrees": 96.2}
{"angle": "S7-C8-B9", "value_degrees": 109.6}
{"angle": "S7-C8-C12", "value_degrees": 107.4}
{"angle": "B9-C8-C12", "value_degrees": 117.4}
{"angle": "C8-B9-O10", "value_degrees": 123.0}
{"angle": "C8-B9-O11", "value_degrees": 118.0}

COC1(C=O)CCCC1

{"bond": "C1-O2", "length_angstrom": 1.415}
{"bond": "O2-C3", "length_angstrom": 1.418}
{"bond": "C3-C4", "length_angstrom": 1.520}
{"bond": "C4=O5", "length_angstrom": 1.206}
{"bond": "C3-C6", "length_angstrom": 1.543}
{"bond": "C6-C7", "length_angstrom": 1.537}
{"bond": "C7-C8", "length_angstrom": 1.527}
{"bond": "C8-C9", "length_angstrom": 1.523}
{"bond": "C9-C3", "length_angstrom": 1.539}
{"bond": "C1-H10", "length_angstrom": 1.091}
{"bond": "C1-H11", "length_angstrom": 1.094}
{"bond": "C1-H12", "length_angstrom": 1.086}
{"bond": "C4-H13", "length_angstrom": 1.107}
{"bond": "C6-H14", "length_angstrom": 1.089}
{"bond": "C6-H15", "length_angstrom": 1.087}
{"bond": "C7-H16", "length_angstrom": 1.088}
{"bond": "C7-H17", "length_angstrom": 1.091}
{"bond": "C8-H18", "length_angstrom": 1.088}
{"bond": "C8-H19", "length_angstrom": 1.092}
{"bond": "C9-H20", "length_angstrom": 1.091}
{"bond": "C9-H21", "length_angstrom": 1.091}

{"angle": "C1-O2-C3", "value_degrees": 113.7}
{"angle": "O2-C3-C4", "value_degrees": 108.5}
{"angle": "O2-C3-C6", "value_degrees": 115.5}
{"angle": "O2-C3-C9", "value_degrees": 107.6}
{"angle": "C4-C3-C6", "value_degrees": 113.0}
{"angle": "C4-C3-C9", "value_degrees": 106.2}
{"angle": "C6-C3-C9", "value_degrees": 105.4}
{"angle": "C3-C4-O5", "value_degrees": 125.2}
{"angle": "C3-C6-C7", "value_degrees": 106.0}
{"angle": "C6-C7-C8", "value_degrees": 103.9}
{"angle": "C7-C8-C9", "value_degrees": 102.3}
{"angle": "C8-C9-C3", "value_degrees": 104.0}

CSC[C@H](N)C#N

{"bond": "C1-S2", "length_angstrom": 1.805}
{"bond": "S2-C3", "length_angstrom": 1.806}
{"bond": "C3-C4", "length_angstrom": 1.529}
{"bond": "C4-N5", "length_angstrom": 1.451}
{"bond": "C4-C6", "length_angstrom": 1.482}
{"bond": "C6#N7", "length_angstrom": 1.157}
{"bond": "C1-H8", "length_angstrom": 1.087}
{"bond": "C1-H9", "length_angstrom": 1.085}
{"bond": "C1-H10", "length_angstrom": 1.088}
{"bond": "C3-H11", "length_angstrom": 1.089}
{"bond": "C3-H12", "length_angstrom": 1.088}
{"bond": "C4-H13", "length_angstrom": 1.092}
{"bond": "N5-H14", "length_angstrom": 1.014}
{"bond": "N5-H15", "length_angstrom": 1.011}

{"angle": "C1-S2-C3", "value_degrees": 101.2}
{"angle": "S2-C3-C4", "value_degrees": 114.6}
{"angle": "C3-C4-N5", "value_degrees": 109.7}
{"angle": "C3-C4-C6", "value_degrees": 111.0}
{"angle": "N5-C4-C6", "value_degrees": 113.4}
{"angle": "C4-C6-N7", "value_degrees": 178.6}

CN(C)[C@H]1CCC[C@H]([N+](=O)[O-])O1

{"bond": "C1-N2", "length_angstrom": 1.457}
{"bond": "N2-C3", "length_angstrom": 1.455}
{"bond": "N2-C4", "length_angstrom": 1.421}
{"bond": "C4-C5", "length_angstrom": 1.514}
{"bond": "C5-C6", "length_angstrom": 1.524}
{"bond": "C6-C7", "length_angstrom": 1.521}
{"bond": "C7-C8", "length_angstrom": 1.519}
{"bond": "C8-N9", "length_angstrom": 1.548}
{"bond": "N9=O10", "length_angstrom": 1.217}
{"bond": "N9-O11", "length_angstrom": 1.221}
{"bond": "C8-O12", "length_angstrom": 1.368}
{"bond": "O12-C4", "length_angstrom": 1.468}
{"bond": "C1-H13", "length_angstrom": 1.095}
{"bond": "C1-H14", "length_angstrom": 1.088}
{"bond": "C1-H15", "length_angstrom": 1.089}
{"bond": "C3-H16", "length_angstrom": 1.087}
{"bond": "C3-H17", "length_angstrom": 1.096}
{"bond": "C3-H18", "length_angstrom": 1.088}
{"bond": "C4-H19", "length_angstrom": 1.090}
{"bond": "C5-H20", "length_angstrom": 1.089}
{"bond": "C5-H21", "length_angstrom": 1.091}
{"bond": "C6-H22", "length_angstrom": 1.089}
{"bond": "C6-H23", "length_angstrom": 1.094}
{"bond": "C7-H24", "length_angstrom": 1.087}
{"bond": "C7-H25", "length_angstrom": 1.091}
{"bond": "C8-H26", "length_angstrom": 1.088}

{"angle": "C1-N2-C3", "value_degrees": 110.7}
{"angle": "C1-N2-C4", "value_degrees": 112.1}
{"angle": "C3-N2-C4", "value_degrees": 115.3}
{"angle": "N2-C4-C5", "value_degrees": 114.7}
{"angle": "N2-C4-O12", "value_degrees": 108.4}
{"angle": "C5-C4-O12", "value_degrees": 110.2}
{"angle": "C4-C5-C6", "value_degrees": 109.6}
{"angle": "C5-C6-C7", "value_degrees": 109.2}
{"angle": "C6-C7-C8", "value_degrees": 110.8}
{"angle": "C7-C8-N9", "value_degrees": 108.0}
{"angle": "C7-C8-O12", "value_degrees": 115.2}
{"angle": "N9-C8-O12", "value_degrees": 111.0}
{"angle": "C8-N9-O10", "value_degrees": 119.0}
{"angle": "C8-N9-O11", "value_degrees": 115.4}